Tautomers, calculated (gas phase, 298.15 K, machine-learned potential, ±2 kJ/mol)

tautomer A: tautomer B; ΔH (A to B) (kJ/mol); ΔG (A to B) (kJ/mol); B at equilibrium (%)
C#CCNc1cccc(S)c1: C#CCN=C1C=CCC(S)=C1; 90.2; 90.8; <1
C#CCNc1cccc(S)c1: C#CCNC1=CC=CC(=S)C1; 83.8; 82.6; <1
C#CCNc1cccc(S)c1: C#CCNC1=CC(=S)C=CC1; 67.4; 67.3; <1
C#CCNc1cccc(S)c1: C#CCN=C1C=CC=C(S)C1; 95.2; 94.9; <1